Bond strengths (computed, isolated molecules, 298.15 K, ±2 kJ/mol)

**C#Cc1cscc1C=O**

bond: radicals formed; bond dissociation enthalpy (kJ/mol)
C-C: [C]#C + O=Cc1[c]csc1; 597
C-C: C#Cc1[c]csc1 + [CH]=O; 426
C-H: [C]#Cc1cscc1C=O + [H]; 547
C-H: C#Cc1[c]scc1C=O + [H]; 498
C-H: C#Cc1cs[c]c1C=O + [H]; 501
C-H: C#Cc1cscc1[C]=O + [H]; 382

**CS(=O)(=O)CS(=O)(=O)NCC1CC1**

C-S: [CH3] + O=[S](=O)CS(=O)(=O)NCC1CC1; 316
C-S: C[S](=O)=O + [CH2]S(=O)(=O)NCC1CC1; 307
C-S: [CH2]S(C)(=O)=O + O=[S](=O)NCC1CC1; 319
N-S: CS(=O)(=O)C[S](=O)=O + [NH]CC1CC1; 340
C-N: CS(=O)(=O)CS([NH])(=O)=O + [CH2]C1CC1; 385
C-C: [CH2]NS(=O)(=O)CS(C)(=O)=O + [CH]1CC1; 402
C-H: [CH2]S(=O)(=O)CS(=O)(=O)NCC1CC1 + [H]; 440
C-H: CS(=O)(=O)[CH]S(=O)(=O)NCC1CC1 + [H]; 427
N-H: CS(=O)(=O)CS(=O)(=O)[N]CC1CC1 + [H]; 444
C-H: CS(=O)(=O)CS(=O)(=O)N[CH]C1CC1 + [H]; 396
C-H: CS(=O)(=O)CS(=O)(=O)NC[C]1CC1 + [H]; 452
C-H: CS(=O)(=O)CS(=O)(=O)NCC1[CH]C1 + [H]; 457

**C=CC[SiH2]OC**

C-C: [CH]=C + [CH2][SiH2]OC; 414
C-Si: [CH2]C=C + CO[SiH2]; 317
O-Si: C=CC[SiH2] + C[O]; 482
C-O: C=CC[SiH2][O] + [CH3]; 393
C-H: [CH]=CC[SiH2]OC + [H]; 466
C-H: C=[C]C[SiH2]OC + [H]; 446
C-H: C=C[CH][SiH2]OC + [H]; 362
Si-H: C=CC[SiH]OC + [H]; 390
C-H: [CH2]O[SiH2]CC=C + [H]; 404